Enthalpies of homolysis, computed (isolated molecules, 298.15 K, ±0.5 kcal/mol)

**COCC(N)CCO**

bond: radicals formed | enthalpy of homolysis (kcal/mol)
- C-C: [CH2]OC + N[CH]CCO | 82.1
- C-O: [CH3] (methyl radical) + NC(C[O])CCO | 84.4
- C-C: COC[CH]N + [CH2]CO | 85.3
- C-O: C[O] (methoxy radical) + [CH2]C(N)CCO | 86.7
- C-N: COC[CH]CCO + [NH2] (amino radical) | 86.8
- C-C: [CH2]C(N)COC + [CH2]O | 88.9
- C-H: COC[C](N)CCO + [H] (hydrogen atom) | 91.6
- C-H: COCC(N)C[CH]O + [H] (hydrogen atom) | 91.9
- C-H: CO[CH]C(N)CCO + [H] (hydrogen atom) | 95.0
- C-O: [CH2]CC(N)COC + [OH] (hydroxyl radical) | 96.3
- C-H: [CH2]OCC(N)CCO + [H] (hydrogen atom) | 96.4
- C-H: COCC(N)[CH]CO + [H] (hydrogen atom) | 99.7
- N-H: COCC([NH])CCO + [H] (hydrogen atom) | 100.5
- O-H: COCC(N)CC[O] + [H] (hydrogen atom) | 107.0

**COCC(N)COC(C)=O**

- C-C: [CH2]OC + CC(=O)OC[CH]N | 77.9
- C-C: COC[CH]N + [CH2]OC(C)=O | 82.9
- C-O: [CH3] (methyl radical) + CC(=O)OCC(N)C[O] | 84.1
- C-O: C[O] (methoxy radical) + [CH2]C(N)COC(C)=O | 86.8
- C-N: COC[CH]COC(C)=O + [NH2] (amino radical) | 88.5
- C-O: [CH2]C(N)COC + CC([O])=O | 89.2
- C-H: COC[C](N)COC(C)=O + [H] (hydrogen atom) | 90.0
- C-C: COCC(N)CO[C]=O + [CH3] (methyl radical) | 94.1
- C-H: CO[CH]C(N)COC(C)=O + [H] (hydrogen atom) | 96.3
- C-H: [CH2]OCC(N)COC(C)=O + [H] (hydrogen atom) | 96.6
- C-H: [CH2]C(=O)OCC(N)COC + [H] (hydrogen atom) | 98.5
- C-H: COCC(N)[CH]OC(C)=O + [H] (hydrogen atom) | 99.4
- C-O: COCC(N)C[O] + C[C]=O (acetyl radical) | 99.7
- N-H: COCC([NH])COC(C)=O + [H] (hydrogen atom) | 101.5

**COCC(N)CP(C)C**

- C-P: [CH2]C(N)COC + C[P]C | 73.6
- C-P: COCC(N)C[P]C + [CH3] (methyl radical) | 74.4
- C-C: COC[CH]N + [CH2]P(C)C | 78.2
- C-C: [CH2]OC + CP(C)C[CH]N | 79.7
- C-O: [CH3] (methyl radical) + CP(C)CC(N)C[O] | 83.8
- C-N: COC[CH]CP(C)C + [NH2] (amino radical) | 86.4
- C-O: C[O] (methoxy radical) + [CH2]C(N)CP(C)C | 87.3
- C-H: COC[C](N)CP(C)C + [H] (hydrogen atom) | 89.7
- C-H: COCC(N)[CH]P(C)C + [H] (hydrogen atom) | 96.0
- C-H: [CH2]OCC(N)CP(C)C + [H] (hydrogen atom) | 96.3
- C-H: CO[CH]C(N)CP(C)C + [H] (hydrogen atom) | 96.3
- C-H: [CH2]P(C)CC(N)COC + [H] (hydrogen atom) | 98.1
- N-H: COCC([NH])CP(C)C + [H] (hydrogen atom) | 101.3

**COCC(N)Cc1ccccc1**

- C-C: COC[CH]N + [CH2]c1ccccc1 (benzyl radical) | 72.0
- C-C: [CH2]OC + N[CH]Cc1ccccc1 | 81.2
- C-O: [CH3] (methyl radical) + NC(C[O])Cc1ccccc1 | 83.8
- C-O: C[O] (methoxy radical) + [CH2]C(N)Cc1ccccc1 | 87.5
- C-N: COC[CH]Cc1ccccc1 + [NH2] (amino radical) | 88.5
- C-H: COCC(N)[CH]c1ccccc1 + [H] (hydrogen atom) | 89.2
- C-H: COC[C](N)Cc1ccccc1 + [H] (hydrogen atom) | 91.3
- C-H: CO[CH]C(N)Cc1ccccc1 + [H] (hydrogen atom) | 96.6
- C-H: [CH2]OCC(N)Cc1ccccc1 + [H] (hydrogen atom) | 97.0
- N-H: COCC([NH])Cc1ccccc1 + [H] (hydrogen atom) | 101.6
- C-C: [CH2]C(N)COC + [c]1ccccc1 (phenyl radical) | 104.0
- C-H: COCC(N)Cc1c[c]ccc1 + [H] (hydrogen atom) | 112.5
- C-H: COCC(N)Cc1cc[c]cc1 + [H] (hydrogen atom) | 112.9
- C-H: COCC(N)Cc1[c]cccc1 + [H] (hydrogen atom) | 113.0

**COCC(N)O**

- C-O: [CH3] (methyl radical) + NC(O)C[O] | 84.0
- C-C: [CH2]OC + N[CH]O | 85.3
- C-O: C[O] (methoxy radical) + [CH2]C(N)O | 88.1
- C-N: COC[CH]O + [NH2] (amino radical) | 88.9
- C-H: COC[C](N)O + [H] (hydrogen atom) | 94.4
- C-O: COC[CH]N + [OH] (hydroxyl radical) | 95.0
- C-H: [CH2]OCC(N)O + [H] (hydrogen atom) | 96.8
- C-H: CO[CH]C(N)O + [H] (hydrogen atom) | 96.8
- N-H: COCC([NH])O + [H] (hydrogen atom) | 102.5
- O-H: COCC(N)[O] + [H] (hydrogen atom) | 108.6

**COCCC(C)N**

- C-C: COCC[CH]N + [CH3] (methyl radical) | 81.9
- C-O: [CH3] (methyl radical) + CC(N)CC[O] | 83.2
- C-C: [CH2]COC + C[CH]N | 83.5
- C-O: C[O] (methoxy radical) + [CH2]CC(C)N | 85.6
- C-N: C[CH]CCOC + [NH2] (amino radical) | 86.3
- C-C: [CH2]OC + [CH2]C(C)N | 87.3
- C-H: COCC[C](C)N + [H] (hydrogen atom) | 91.0
- C-H: CO[CH]CC(C)N + [H] (hydrogen atom) | 94.6
- C-H: [CH2]OCCC(C)N + [H] (hydrogen atom) | 96.0
- N-H: COCCC(C)[NH] + [H] (hydrogen atom) | 99.9
- C-H: COC[CH]C(C)N + [H] (hydrogen atom) | 101.0
- C-H: [CH2]C(N)CCOC + [H] (hydrogen atom) | 102.0

**COCCC(N)S(C)(=O)=O**

- C-S: COCC[CH]N + C[S](=O)=O | 66.6
- C-S: COCCC(N)[S](=O)=O + [CH3] (methyl radical) | 68.5
- C-C: [CH2]COC + CS(=O)(=O)[CH]N | 82.8
- C-O: [CH3] (methyl radical) + CS(=O)(=O)C(N)CC[O] | 84.2
- C-O: C[O] (methoxy radical) + [CH2]CC(N)S(C)(=O)=O | 87.1
- C-C: [CH2]OC + [CH2]C(N)S(C)(=O)=O | 87.4
- C-N: COCC[CH]S(C)(=O)=O + [NH2] (amino radical) | 88.8
- C-H: COCC[C](N)S(C)(=O)=O + [H] (hydrogen atom) | 90.0
- C-H: CO[CH]CC(N)S(C)(=O)=O + [H] (hydrogen atom) | 95.7
- C-H: [CH2]OCCC(N)S(C)(=O)=O + [H] (hydrogen atom) | 97.6
- C-H: COC[CH]C(N)S(C)(=O)=O + [H] (hydrogen atom) | 100.2
- N-H: COCCC([NH])S(C)(=O)=O + [H] (hydrogen atom) | 103.1
- C-H: [CH2]S(=O)(=O)C(N)CCOC + [H] (hydrogen atom) | 104.0